Heats of reaction (calculated, gas phase, 298.15 K, from a machine-learned potential, ±3 kJ/mol)

| reaction | type | reaction enthalpy (kJ/mol) |
| --- | --- | --- |
| CC(=O)Oc1cc2cccc([N+](=O)[O-])c2[nH]1 + nitric acid (O[N+](=O)[O-]) ⇌ CC(=O)Oc1[nH]c2c([N+](=O)[O-])cccc2c1[N+](=O)[O-] + water (O) | nitration of the aromatic ring with nitric acid | -118 |
| FC(F)(F)CC#CCC1CC1 + hydrogen ([H][H]) ⇌ CCCCC#CCC(F)(F)F | opening of the three-membered ring with hydrogen | -152 |
| CC(=O)C(F)Cc1ccc(Cl)cc1 + methanol (CO) ⇌ COC(C)(O)C(F)Cc1ccc(Cl)cc1 | addition of methanol to the carbonyl group | -38 |
| NNC1CCC(C(=O)O)CC1 + methane (C) ⇌ CC1CCC(NN)CC1 + formic acid (O=CO) | exchange of groups with methane | 37 |
| NC(Cl)C(=O)OCCO ⇌ C=COC(=O)C(N)Cl + water (O) | loss of water | 39 |
| COC1C(=O)NC(=O)C1S + chlorine (ClCl) ⇌ O=C1NC(=O)C(OCCl)C1S + hydrogen chloride (Cl) | chlorination of a saturated carbon | -131 |
| COC(=O)C=NCCC(=O)O + hydrogen ([H][H]) ⇌ COC(=O)CNCCC(=O)O | hydrogenation of the C=N bond | -99 |
| 2-ethylthiophene (CCc1cccs1) + chlorine (ClCl) ⇌ ClCCc1cccs1 + hydrogen chloride (Cl) | chlorination of a saturated carbon | -119 |
| CC(=O)NC(N)C(=O)NCC(N)=O + methane (C) ⇌ CCNC(=O)C(N)NC(C)=O + formamide (NC=O) | exchange of groups with methane | 36 |
| C#CCNCC(C)=O + water (O) ⇌ C#CCNCC(C)(O)O | hydration of the carbonyl group | -32 |
| CC1(C=NO)CCC1S + hydrogen ([H][H]) ⇌ CCC(S)C(C)C=NO | opening of the four-membered ring with hydrogen | -127 |